Heats of reaction, computed (gas phase, 298.15 K, machine-learned potential, ±0.6 kcal/mol):

reaction: type; heat of reaction (kcal/mol); Gibbs energy of reaction (kcal/mol)
CC(=O)NC(CO)CCCO + chlorine (ClCl) = O=C(CCl)NC(CO)CCCO + hydrogen chloride (Cl): chlorination of a saturated carbon; -24.1; -23.7
CC(=O)NCC(C)CO + methane (C) = ethane (CC) + CC(CO)CNC=O: exchange of groups with methane; 12.2; 10.7
CC(=O)NCC(CO)[N+](=O)[O-] + chlorine (ClCl) = O=C(CCl)NCC(CO)[N+](=O)[O-] + hydrogen chloride (Cl): chlorination of a saturated carbon; -25.8; -24.6
CC(=O)NCC(N)CO + chlorine (ClCl) = CC(=O)NC(Cl)C(N)CO + hydrogen chloride (Cl): chlorination of a saturated carbon; -30.8; -31.2
CC(=O)OCC(C)CO = C=C(C)COC(C)=O + water (O): loss of water; 10.6; -2.0
CC(=O)OCC(CO)C(C)C = CC(=O)OCC(C=O)C(C)C + hydrogen ([H][H]): loss of hydrogen from the alcohol; 19.5; 9.5
CC(=O)OCC(CO)c1ccco1 = C=C(COC(C)=O)c1ccco1 + water (O): loss of water; 7.1; -4.7
CC(=O)OCCCO + methane (C) = 1-propanol (CCCO) + methyl acetate (COC(C)=O): exchange of groups with methane; 8.4; 4.9